Calculated positions (Å) and forces (eV/Å, ±0.009), distorted molecules. Atoms in the order of the SMILES, hydrogens last

**C[Si](C)(C)c1ccc([SiH3])cc1**

Energy above the relaxed shape: 1.567 eV

27
positions, forces
C -2.159 2.285 0.168 1.781 -2.653 1.008
Si -1.046 1.316 -1.007 0.723 0.294 1.519
C -2.038 0.568 -2.307 -0.656 -4.828 0.935
C 0.141 2.468 -1.822 -0.524 3.246 1.700
C -0.020 -0.001 0.002 -3.137 0.073 -3.159
C -0.169 -1.368 -0.351 3.479 1.412 3.887
C 0.648 -2.251 0.407 -2.179 -2.480 -2.961
C 1.537 -1.923 1.398 -0.786 2.904 -0.038
Si 2.352 -3.150 2.365 2.613 -1.647 1.544
C 1.631 -0.550 1.715 -2.880 0.201 -2.496
C 0.770 0.389 1.000 4.145 1.623 3.501
H -2.861 1.621 0.664 -0.039 -0.082 0.129
H -1.552 2.767 0.913 0.259 0.172 0.484
H -2.681 3.002 -0.314 -1.742 2.363 -1.712
H -2.610 1.244 -2.845 -1.110 1.245 -1.090
H -2.752 -0.252 -1.831 0.956 1.819 -0.745
H -1.469 -0.105 -2.984 -0.046 0.804 0.100
H 0.786 1.973 -2.480 1.045 -0.566 -1.016
H -0.364 3.361 -2.338 0.506 -1.462 0.445
H 0.745 3.003 -1.005 -0.488 -0.900 -1.092
H -0.797 -1.613 -1.113 -1.475 -1.153 -1.838
H 0.544 -3.345 0.099 0.258 1.355 0.615
H 2.725 -4.332 1.518 -0.248 0.275 0.228
H 1.624 -3.648 3.576 -0.023 0.207 -0.396
H 3.688 -2.559 2.886 -0.975 -0.371 -0.308
H 2.233 -0.172 2.464 1.288 0.517 1.410
H 0.968 1.525 1.273 -0.750 -2.371 -0.652

**O=C(O)CC[C@H](F)c1ccccc1**

Energy above the relaxed shape: 0.382 eV

24
positions, forces
O 2.435 2.095 0.617 0.011 -0.003 0.013
C 2.508 1.527 1.677 -0.025 -0.026 -0.027
O 3.160 2.047 2.734 0.012 0.023 0.007
C 1.921 0.181 1.997 -0.007 0.018 0.009
C 1.089 -0.383 0.859 -0.001 0.002 0.005
C -0.213 0.368 0.654 -0.067 -0.049 0.064
F -0.956 0.260 1.833 0.021 0.012 0.010
C -1.009 -0.174 -0.499 0.205 0.145 0.385
C -2.079 -1.039 -0.300 -0.027 -0.023 0.040
C -2.776 -1.550 -1.391 -0.337 -0.264 0.132
C -2.404 -1.203 -2.684 -1.660 -1.382 1.201
C -1.361 -0.368 -2.786 1.869 1.773 -6.280
C -0.639 0.175 -1.798 0.574 0.363 2.303
H 3.512 2.899 2.445 0.000 -0.004 0.002
H 1.333 0.273 2.911 0.010 -0.002 -0.017
H 2.756 -0.480 2.237 0.001 -0.013 0.003
H 1.654 -0.346 -0.072 0.004 -0.005 -0.007
H 0.846 -1.427 1.059 0.003 0.001 -0.001
H -0.017 1.430 0.506 -0.002 0.017 -0.002
H -2.374 -1.297 0.707 0.007 0.004 -0.019
H -3.612 -2.215 -1.230 -0.018 -0.019 0.072
H -2.951 -1.596 -3.530 0.174 0.129 -0.036
H -1.042 -0.061 -3.889 -0.667 -0.643 2.316
H 0.188 0.856 -1.955 -0.079 -0.055 -0.175

**COC[C@H]1C(=O)NC(=O)[C@H]1C(F)F**

Energy above the relaxed shape: 1.055 eV

22
positions, forces
C -2.474 -1.086 0.633 -0.120 -2.359 -2.620
O -1.296 -0.400 0.387 1.616 1.050 -0.494
C -0.776 -0.509 -0.957 -1.697 -3.897 0.505
C 0.408 0.339 -1.113 0.966 0.830 -1.658
C -0.022 1.755 -0.951 -1.189 2.548 1.727
O -0.841 2.377 -1.580 0.328 -0.437 -0.605
N 0.486 2.302 0.266 1.179 -1.162 0.024
C 1.321 1.401 0.968 -2.118 -0.855 -1.491
O 1.720 1.457 2.096 0.239 0.394 -0.192
C 1.426 0.195 -0.036 3.794 -0.341 1.816
C 1.648 -1.157 0.703 -0.642 1.498 -2.713
F 2.825 -1.172 1.323 0.025 -0.332 -0.174
F 1.613 -2.106 -0.328 0.455 0.227 1.311
H -2.276 -2.202 0.405 -0.532 1.323 0.288
H -3.285 -0.754 -0.086 0.577 -0.230 1.144
H -2.699 -1.032 1.668 -0.450 0.474 0.712
H -1.596 -0.292 -1.649 0.302 0.312 -0.140
H -0.456 -1.634 -1.168 -0.746 2.104 0.493
H 0.791 0.222 -2.184 -0.326 -0.011 1.559
H 0.201 3.197 0.650 -0.041 -0.277 -0.333
H 2.474 0.316 -0.392 -0.617 0.248 -0.504
H 0.842 -1.279 1.352 -1.002 -1.108 1.345

**C#C[C@H](O)CC(=O)Cc1ccc(F)cc1**

Energy above the relaxed shape: 0.508 eV

26
positions, forces
C 3.259 3.247 -0.641 0.004 0.007 0.003
C 2.278 2.717 -1.096 -0.040 -0.024 -0.014
C 1.077 2.046 -1.598 0.037 0.000 -0.006
O 0.408 2.923 -2.483 -0.012 0.005 -0.001
C 0.178 1.641 -0.434 -0.028 0.005 0.026
C -1.040 0.874 -0.885 0.036 -0.005 -0.015
O -1.329 0.754 -2.059 -0.014 -0.004 -0.006
C -1.868 0.214 0.197 -0.008 0.031 0.020
C -1.160 -1.027 0.686 0.009 -0.022 0.008
C -0.619 -1.093 1.968 -0.143 0.522 0.227
C 0.061 -2.227 2.401 -0.652 2.448 1.103
C 0.127 -3.179 1.487 3.443 -5.868 2.079
F 0.846 -4.387 1.935 -1.227 2.066 -0.764
C -0.330 -3.260 0.246 -1.249 0.816 -2.238
C -1.007 -2.120 -0.169 -0.243 0.158 -0.440
H 4.126 3.724 -0.259 0.023 0.009 0.007
H 1.386 1.140 -2.130 -0.002 0.005 0.006
H -0.318 2.405 -2.848 0.002 0.001 -0.005
H 0.728 1.034 0.289 0.005 0.006 -0.002
H -0.156 2.538 0.094 0.002 -0.002 -0.006
H -2.007 0.910 1.026 0.000 -0.019 -0.009
H -2.839 -0.033 -0.228 -0.005 -0.001 -0.002
H -0.730 -0.253 2.641 -0.029 0.030 -0.034
H 0.483 -2.292 3.393 0.027 -0.217 -0.173
H -0.205 -4.113 -0.404 0.103 0.000 0.267
H -1.417 -2.076 -1.169 -0.037 0.052 -0.032